# Computed bond strengths (gas phase, 298.15 K, ±0.5 kcal/mol)

## O=S(=O)(CBr)NCS

bond  radicals formed            bond dissociation enthalpy (kcal/mol)
C-S   O=[S](=O)NCS + [CH2]Br     70.9
C-Br  [CH2]S(=O)(=O)NCS + [Br]   68.5
N-S   O=[S](=O)CBr + [NH]CS      76.1
C-N   [NH]S(=O)(=O)CBr + [CH2]S  84.5
C-S   [CH2]NS(=O)(=O)CBr + [SH]  70.1
C-H   O=S(=O)([CH]Br)NCS + [H]   99.2
N-H   O=S(=O)(CBr)[N]CS + [H]    101.7
C-H   O=S(=O)(CBr)N[CH]S + [H]   92.7
S-H   O=S(=O)(CBr)NC[S] + [H]    88.5

## O=S(=O)(CCO)NCO

bond  radicals formed             bond dissociation enthalpy (kcal/mol)
C-S   O=[S](=O)NCO + [CH2]CO      78.5
C-C   [CH2]S(=O)(=O)NCO + [CH2]O  90.6
C-O   [CH2]CS(=O)(=O)NCO + [OH]   94.8
N-S   O=[S](=O)CCO + [NH]CO       76.7
C-N   [NH]S(=O)(=O)CCO + [CH2]O   91.6
C-O   [CH2]NS(=O)(=O)CCO + [OH]   95.8
C-H   O=S(=O)([CH]CO)NCO + [H]    101.7
C-H   O=S(=O)(C[CH]O)NCO + [H]    94.5
O-H   [O]CCS(=O)(=O)NCO + [H]     107.8
N-H   O=S(=O)(CCO)[N]CO + [H]     104.7
C-H   O=S(=O)(CCO)N[CH]O + [H]    96.4
O-H   [O]CNS(=O)(=O)CCO + [H]     108.1

## O=S(=O)(CCl)NCS

bond  radicals formed            bond dissociation enthalpy (kcal/mol)
C-S   O=[S](=O)NCS + [CH2]Cl     68.3
C-Cl  [CH2]S(=O)(=O)NCS + [Cl]   80.8
N-S   O=[S](=O)CCl + [NH]CS      74.8
C-N   [NH]S(=O)(=O)CCl + [CH2]S  83.4
C-S   [CH2]NS(=O)(=O)CCl + [SH]  68.9
C-H   O=S(=O)([CH]Cl)NCS + [H]   97.6
N-H   O=S(=O)(CCl)[N]CS + [H]    100.7
C-H   O=S(=O)(CCl)N[CH]S + [H]   92.0
S-H   O=S(=O)(CCl)NC[S] + [H]    87.9

## O=S(=O)(CF)NCF

bond  radicals formed           bond dissociation enthalpy (kcal/mol)
C-S   O=[S](=O)NCF + [CH2]F     71.8
C-F   [CH2]S(=O)(=O)NCF + [F]   108.9
N-S   O=[S](=O)CF + [NH]CF      76.5
C-N   [NH]S(=O)(=O)CF + [CH2]F  98.2
C-F   [CH2]NS(=O)(=O)CF + [F]   112.4
C-H   O=S(=O)([CH]F)NCF + [H]   101.1
N-H   O=S(=O)(CF)[N]CF + [H]    107.3
C-H   O=S(=O)(CF)N[CH]F + [H]   101.1

## O=S(=O)(CO)NCCO

bond  radicals formed             bond dissociation enthalpy (kcal/mol)
C-S   O=[S](=O)NCCO + [CH2]O      70.7
C-O   [CH2]S(=O)(=O)NCCO + [OH]   96.1
N-S   O=[S](=O)CO + [NH]CCO       74.1
C-N   [NH]S(=O)(=O)CO + [CH2]CO   92.0
C-C   [CH2]NS(=O)(=O)CO + [CH2]O  83.3
C-O   [CH2]CNS(=O)(=O)CO + [OH]   95.8
C-H   O=S(=O)([CH]O)NCCO + [H]    91.1
O-H   [O]CS(=O)(=O)NCCO + [H]     107.7
N-H   O=S(=O)(CO)[N]CCO + [H]     101.7
C-H   O=S(=O)(CO)N[CH]CO + [H]    95.0
C-H   O=S(=O)(CO)NC[CH]O + [H]    93.2
O-H   [O]CCNS(=O)(=O)CO + [H]     106.2

## O=S(=O)(CO)NCF

bond  radicals formed           bond dissociation enthalpy (kcal/mol)
C-S   O=[S](=O)NCF + [CH2]O     72.6
C-O   [CH2]S(=O)(=O)NCF + [OH]  96.3
N-S   O=[S](=O)CO + [NH]CF      74.9
C-N   [NH]S(=O)(=O)CO + [CH2]F  96.8
C-F   [CH2]NS(=O)(=O)CO + [F]   112.4
C-H   O=S(=O)([CH]O)NCF + [H]   94.4
O-H   [O]CS(=O)(=O)NCF + [H]    108.7
N-H   O=S(=O)(CO)[N]CF + [H]    107.0
C-H   O=S(=O)(CO)N[CH]F + [H]   100.9

## O=S(=O)(CO)NCS

bond  radicals formed           bond dissociation enthalpy (kcal/mol)
C-S   O=[S](=O)NCS + [CH2]O     71.7
C-O   [CH2]S(=O)(=O)NCS + [OH]  95.6
N-S   O=[S](=O)CO + [NH]CS      73.3
C-N   [NH]S(=O)(=O)CO + [CH2]S  83.7
C-S   [CH2]NS(=O)(=O)CO + [SH]  69.5
C-H   O=S(=O)([CH]O)NCS + [H]   94.5
O-H   [O]CS(=O)(=O)NCS + [H]    109.0
N-H   O=S(=O)(CO)[N]CS + [H]    101.6
C-H   O=S(=O)(CO)N[CH]S + [H]   93.7
S-H   O=S(=O)(CO)NC[S] + [H]    88.4

## O=S(=O)(CS)NCBr

bond  radicals formed            bond dissociation enthalpy (kcal/mol)
C-S   O=[S](=O)NCBr + [CH2]S     69.4
C-S   [CH2]S(=O)(=O)NCBr + [SH]  76.9
N-S   O=[S](=O)CS + [NH]CBr      76.9
C-N   [NH]S(=O)(=O)CS + [CH2]Br  91.4
C-Br  [CH2]NS(=O)(=O)CS + [Br]   67.1
C-H   O=S(=O)([CH]S)NCBr + [H]   93.1
S-H   O=S(=O)(C[S])NCBr + [H]    88.5
N-H   O=S(=O)(CS)[N]CBr + [H]    107.4
C-H   O=S(=O)(CS)N[CH]Br + [H]   97.5